Bond dissociation enthalpy by substituent, calculated (isolated molecules, 298.15 K, machine-learned potential, ±0.02 eV):

| substituent | molecule | product | bond dissociation enthalpy (eV) |
| --- | --- | --- | --- |
| 4-methoxyphenyl | COc1ccc(CC(C=O)c2ccncc2)cc1 | COc1ccc([CH]C(C=O)c2ccncc2)cc1 + [H] | 3.872 |
| hydroxy | O=CC(CO)c1ccncc1 | O=CC([CH]O)c1ccncc1 + [H] | 4.131 |
| H | CC(C=O)c1ccncc1 | [CH2]C(C=O)c1ccncc1 + [H] | 4.432 |
| cyano | N#CCC(C=O)c1ccncc1 | N#C[CH]C(C=O)c1ccncc1 + [H] | 4.088 |
| isopropenyl | C=C(C)CC(C=O)c1ccncc1 | C=C(C)[CH]C(C=O)c1ccncc1 + [H] | 3.797 |
| trifluoromethoxy | O=CC(COC(F)(F)F)c1ccncc1 | O=CC([CH]OC(F)(F)F)c1ccncc1 + [H] | 4.314 |

| substituent | molecule | product | bond dissociation enthalpy (eV) |
| --- | --- | --- | --- |
| dimethylamino | CC(CN(C)C)OC(=O)CB(O)O | CC(CN(C)C)O[C]=O + [CH2]B(O)O | 4.078 |
| ethynyl | C#CCC(C)OC(=O)CB(O)O | C#CCC(C)O[C]=O + [CH2]B(O)O | 4.081 |
| H | CC(C)OC(=O)CB(O)O | CC(C)O[C]=O + [CH2]B(O)O | 4.068 |
| phenoxy | CC(COc1ccccc1)OC(=O)CB(O)O | CC(COc1ccccc1)O[C]=O + [CH2]B(O)O | 4.135 |
| mercapto | CC(CS)OC(=O)CB(O)O | CC(CS)O[C]=O + [CH2]B(O)O | 4.049 |
| acetamido | CC(=O)NCC(C)OC(=O)CB(O)O | CC(=O)NCC(C)O[C]=O + [CH2]B(O)O | 4.067 |
| chloromethyl | CC(CCCl)OC(=O)CB(O)O | CC(CCCl)O[C]=O + [CH2]B(O)O | 4.041 |
| cyclobutyl | CC(CC1CCC1)OC(=O)CB(O)O | CC(CC1CCC1)O[C]=O + [CH2]B(O)O | 4.065 |

| substituent | molecule | product | bond dissociation enthalpy (eV) |
| --- | --- | --- | --- |
| H | CCC(Cl)C(F)(F)F | CC[CH]C(F)(F)F + [Cl] | 3.573 |
| bromo | FC(F)(F)C(Cl)CCBr | FC(F)(F)[CH]CCBr + [Cl] | 3.600 |
| acetyl | CC(=O)CCC(Cl)C(F)(F)F | CC(=O)CC[CH]C(F)(F)F + [Cl] | 3.590 |
| acetoxy | CC(=O)OCCC(Cl)C(F)(F)F | CC(=O)OCC[CH]C(F)(F)F + [Cl] | 3.585 |
| phenoxy | FC(F)(F)C(Cl)CCOc1ccccc1 | FC(F)(F)[CH]CCOc1ccccc1 + [Cl] | 3.598 |
| 4-methylphenyl | Cc1ccc(CCC(Cl)C(F)(F)F)cc1 | Cc1ccc(CC[CH]C(F)(F)F)cc1 + [Cl] | 3.617 |